**Computed enthalpies of isomers (isolated molecules, 298.15 K)**

**C17H29NO3S (±0.3 kcal/mol)**

| isomer | ΔH relative to the lowest isomer listed (kcal/mol) |
| --- | --- |
| CS(=O)(=O)[C@H]1C[C@H]([C@H](O)[C@H]2C[C@@H]3CC[C@@H]3N2)[C@H]2CCCC[C@@H]21 | 0.0 |
| CS(=O)(=O)[C@H]1C[C@H]([C@H](O)[C@H]2C[C@@H]3CC[C@@H]3N2)[C@@H]2CCCC[C@@H]21 | 1.1 |
| CS(=O)(=O)[C@H]1C[C@H]([C@H](O)[C@@H]2C[C@@H]3CC[C@H]3N2)[C@@H]2CCCC[C@@H]21 | 22.9 |
| CS(=O)(=O)[C@H]1C[C@H]([C@@H](O)[C@@H]2C[C@H]3CC[C@@H]3N2)[C@@H]2CCCC[C@@H]21 | 23.4 |

**C8H14N2 (±0.2 kcal/mol)**

| isomer | ΔH relative to the lowest isomer listed (kcal/mol) |
| --- | --- |
| CC(C)(C)[C@H]1C[N@]1CC#N | 0.0 |
| CC(C)(C)[C@H]1C[N@@]1CC#N | 7.9 |

**C16H21BrN2O2 (±0.3 kcal/mol)**

| isomer | ΔH relative to the lowest isomer listed (kcal/mol) |
| --- | --- |
| O=C(c1cccnc1)[C@H](Br)[C@H](O)[C@H]1CC[C@@H]2NCC[C@H]2C1 | 0.0 |
| O=C(c1cccnc1)[C@H](Br)[C@H](O)[C@H]1CC[C@@H]2NCC[C@@H]2C1 | 0.6 |
| O=C(c1cccnc1)[C@H](Br)[C@H](O)[C@H]1CC[C@H]2NCC[C@H]2C1 | 1.5 |
| O=C(c1cccnc1)[C@H](Br)[C@@H](O)[C@H]1CC[C@H]2NCC[C@@H]2C1 | 6.2 |

**C5H8FNO2 (±0.19 kcal/mol)**

| isomer | ΔH relative to the lowest isomer listed (kcal/mol) |
| --- | --- |
| NC[C@H](O)/C=C/C(=O)F | 0.0 |
| NC[C@H](O)/C=C\C(=O)F | 1.2 |

**C15H23N3O4S (±1 kcal/mol)**

| isomer | ΔH relative to the lowest isomer listed (kcal/mol) |
| --- | --- |
| O=C(O)[C@H]1CS[C@]2(CCCCn3cncn3)CC[C@H](O)O[C@H]2C1 | 0.0 |
| CC(=O)[C@]1(C)CCCC[C@@H]1NS(=O)(=O)c1nnccc1CCO | 40.2 |
| c1nnoc1S[C@H]1OC[C@@H]2COCC[C@H]2[C@H]1OC[C@@H]1CCNC1 | 90.1 |

**C3H7F2OPS (±0.18 kcal/mol)**

| isomer | ΔH relative to the lowest isomer listed (kcal/mol) |
| --- | --- |
| C[S@](=O)C[P@@H]C(F)F | 0.0 |
| C[S@](=O)C[P@H]C(F)F | 0.7 |

**C8H11NO3 (±0.2 kcal/mol)**

| isomer | ΔH relative to the lowest isomer listed (kcal/mol) |
| --- | --- |
| NC(=O)/C(O)=C/C(=O)CC1CC1 | 0.0 |
| NC(=O)/C(O)=C\C(=O)CC1CC1 | 3.2 |

**C12H13NO3 (±0.3 kcal/mol)**

| isomer | ΔH relative to the lowest isomer listed (kcal/mol) |
| --- | --- |
| CCCC(=O)/C=C/c1ccc([N+](=O)[O-])cc1 | 0.0 |
| CCCC(=O)/C=C\c1ccc([N+](=O)[O-])cc1 | 4.2 |